Electron affinities of radicals, calculated (gas phase, 298.15 K, ±0.6 kcal/mol):

| radical | anion | electron affinity (kcal/mol) |
| --- | --- | --- |
| CC(C)N1CC[C](C(N)=O)CC1=O | CC(C)N1CC[C-](C(N)=O)CC1=O | 37.9 |
| CC(C)(C)N(C(=O)NC1C[N]CO1)c1cncnn1 | CC(C)(C)N(C(=O)NC1C[N-]CO1)c1cncnn1 | 41.7 |
| [CH2]S(=O)C=COC | [CH2-]S(=O)C=COC | 42.3 |
| CC(C)N1CCC(C(N)=O)[CH]C1=O | CC(C)N1CCC(C(N)=O)[CH-]C1=O | 44.6 |
| [CH2]C(=O)C1CCCC(S)O1 | [CH2-]C(=O)C1CCCC(S)O1 | 48.3 |
| CC(=O)C1CCCC([S])O1 | CC(=O)C1CCCC([S-])O1 | 61.2 |
| CN(C)C1CC([S])C(C(N)=O)CO1 | CN(C)C1CC([S-])C(C(N)=O)CO1 | 64.7 |
| CC(C)N1CCC(C([NH])=O)CC1=O | CC(C)N1CCC(C([NH-])=O)CC1=O | 74.4 |
| NC1=NC(=O)[N]C=C1Cl | Nc1nc(=O)[n-]cc1Cl | 74.5 |
| CN(C)C1CC(S)C(C([NH])=O)CO1 | CN(C)C1CC(S)C(C([NH-])=O)CO1 | 76.2 |
| CC(C)(C)N(C(=O)[N]C1CNCO1)c1cncnn1 | CC(C)(C)N(C(=O)[N-]C1CNCO1)c1cncnn1 | 78.1 |
| COC(=O)C1=CC(c2ccccc2)=N[N]1 | COC(=O)c1cc(-c2ccccc2)n[n-]1 | 78.4 |
| [NH]c1nc(=O)[nH]cc1Cl | [NH-]c1nc(=O)[nH]cc1Cl | 79.1 |
| CCCC=CCOS([O])(=O)=O | CCCC=CCOS(=O)(=O)[O-] | 110.2 |